# Enthalpies of homolysis, calculated (isolated molecules, 298.15 K, from a machine-learned potential, ±0.019 eV)

## BrCCC1CO1

bond	radicals formed	enthalpy of homolysis (eV)
C-Br	[Br] + [CH2]CC1CO1	3.096
C-C	[CH2]Br + [CH2]C1CO1	3.805
C-C	[CH2]CBr + [CH]1CO1	4.081
C-H	BrC[CH]C1CO1 + [H]	4.137
C-H	Br[CH]CC1CO1 + [H]	4.306
C-H	BrCC[C]1CO1 + [H]	4.476
C-H	BrCCC1[CH]O1 + [H]	4.498

## CCC1CCCN1

bond	radicals formed	enthalpy of homolysis (eV)
C-C	[CH2]C + [CH]1CCCN1	3.520
C-C	[CH3] + [CH2]C1CCCN1	3.887
C-H	CC[C]1CCCN1 + [H]	3.916
C-H	CCC1CC[CH]N1 + [H]	3.924
N-H	CCC1CCC[N]1 + [H]	4.012
C-H	CCC1C[CH]CN1 + [H]	4.230
C-H	CCC1[CH]CCN1 + [H]	4.241
C-H	C[CH]C1CCCN1 + [H]	4.294
C-H	[CH2]CC1CCCN1 + [H]	4.388